Conformers of Cc1cccc(-c2ccco2)c1, computed (isolated molecules, atoms numbered as in the SMILES, hydrogens last, machine-learned potential, ±0.4 kJ/mol)

| conformer | shape | energy above the lowest (kJ/mol) |
| --- | --- | --- |
| 1 | C5-C6-C7-C8 0° | 0.0 |
| 2 | C5-C6-C7-C8 180° | 0.2 |